Computed positions (Å) and forces (eV/Å, ±0.009), distorted molecules. Atoms in the order of the SMILES, hydrogens last

NC[C@H]1C[C@@H]1[N+](=O)[O-]

Energy above the relaxed shape: 1.624 eV

atom,x (Å),y (Å),z (Å),Fx (eV/Å),Fy (eV/Å),Fz (eV/Å)
N1,-0.617,1.222,-1.584,-0.025,3.027,0.852
C2,-1.328,0.319,-0.747,-1.559,-0.518,-0.508
C3,-0.411,-0.570,0.061,0.975,1.527,-0.016
C4,1.008,-0.782,-0.384,-2.318,-7.428,9.129
C5,0.795,0.117,0.760,-1.185,-0.157,0.302
N6,1.045,-0.265,2.138,-0.700,-6.298,-0.489
O7,1.403,0.475,2.998,0.153,1.104,0.283
O8,0.845,-1.585,2.331,0.675,4.155,-0.255
H9,-0.285,0.801,-2.385,0.787,-0.998,-1.914
H10,-1.119,2.085,-1.874,0.394,-1.270,0.592
H11,-1.964,-0.335,-1.417,0.207,0.319,1.095
H12,-1.989,0.935,-0.101,0.297,-0.692,-0.199
H13,-0.892,-1.286,0.681,-0.026,-0.676,0.209
H14,1.458,-1.844,-0.114,-1.059,2.409,-0.455
H15,1.308,-0.469,-1.185,3.170,3.898,-8.466
H16,0.907,1.139,0.612,0.212,1.599,-0.161

O=C1NC[C@H]1C(F)(F)F

Energy above the relaxed shape: 0.314 eV

atom,x (Å),y (Å),z (Å),Fx (eV/Å),Fy (eV/Å),Fz (eV/Å)
O1,1.337,0.455,-2.017,0.077,0.003,0.004
C2,0.846,0.549,-0.929,0.333,-0.091,-0.581
N3,0.481,1.604,-0.144,0.024,0.187,-1.091
C4,-0.099,0.791,0.869,2.581,0.721,4.732
C5,0.378,-0.448,0.163,-0.405,-0.498,-0.868
C6,-0.736,-1.368,-0.241,0.088,-0.146,-0.164
F7,-0.312,-2.318,-1.071,-0.031,-0.034,-0.009
F8,-1.266,-1.975,0.832,0.011,0.023,-0.008
F9,-1.729,-0.707,-0.847,0.015,-0.013,-0.005
H10,0.502,2.593,-0.319,-0.104,-0.003,0.021
H11,0.483,0.941,1.902,-1.266,-0.353,-1.921
H12,-1.119,0.902,1.109,-1.279,0.048,-0.267
H13,1.183,-1.031,0.602,-0.044,0.157,0.155

CC(=O)/C(C)=C\C(F)(F)F

Energy above the relaxed shape: 0.360 eV

atom,x (Å),y (Å),z (Å),Fx (eV/Å),Fy (eV/Å),Fz (eV/Å)
C1,1.472,-1.194,-0.820,-1.336,1.022,-1.031
C2,0.911,0.205,-0.772,1.452,1.638,-0.862
O3,1.528,1.186,-1.217,-1.172,-1.674,0.762
C4,-0.501,0.402,-0.281,0.923,0.719,-0.862
C5,-1.437,0.897,-1.352,-0.663,-2.309,1.292
C6,-0.823,0.313,0.997,-1.636,-0.156,-0.811
C7,0.046,-0.091,2.072,-0.152,0.177,3.453
F8,1.315,0.163,1.923,1.349,-0.096,-0.917
F9,-0.077,-1.377,2.454,-0.024,-0.167,-0.648
F10,-0.282,0.603,3.215,-0.370,-0.058,-0.579
H11,1.422,-1.623,0.140,-0.171,-0.817,1.016
H12,2.465,-1.183,-1.187,0.871,0.050,-0.346
H13,0.804,-1.706,-1.531,0.313,-0.289,0.371
H14,-2.421,1.025,-0.919,-0.201,0.163,-0.121
H15,-1.100,1.758,-1.809,0.817,1.911,-0.683
H16,-1.490,0.139,-2.125,-0.167,-0.194,-0.229
H17,-1.857,0.476,1.278,0.166,0.081,0.197

N#CCC(=O)O/N=C/c1ccc(C(F)(F)F)cc1

Energy above the relaxed shape: 0.358 eV

atom,x (Å),y (Å),z (Å),Fx (eV/Å),Fy (eV/Å),Fz (eV/Å)
N1,2.895,1.509,2.222,0.383,-0.750,-0.423
C2,3.395,0.604,1.688,-0.378,0.899,0.491
C3,4.066,-0.497,1.009,0.355,0.309,-0.627
C4,3.601,-1.850,1.467,0.772,-0.442,0.435
O5,4.292,-2.675,1.987,0.562,0.194,0.028
O6,2.337,-2.186,1.273,-2.159,-0.010,-0.490
N7,1.553,-1.168,0.650,0.175,0.026,-0.174
C8,0.327,-1.513,0.564,-0.245,-1.138,0.882
C9,-0.662,-0.573,-0.015,0.100,-2.707,0.548
C10,-0.344,0.700,-0.295,0.804,3.469,-0.212
C11,-1.302,1.588,-0.826,-0.445,-3.049,0.116
C12,-2.559,1.058,-1.139,0.689,0.032,0.447
C13,-3.588,1.959,-1.689,-1.167,0.592,-0.895
F14,-3.048,2.846,-2.558,-0.378,-0.338,0.543
F15,-4.573,1.303,-2.360,0.758,0.282,0.369
F16,-4.214,2.654,-0.722,0.319,-0.019,-0.301
C17,-2.880,-0.270,-0.850,0.152,1.063,-0.275
C18,-1.937,-1.074,-0.295,0.426,-1.124,0.654
H19,5.141,-0.459,1.211,-0.261,0.048,-0.113
H20,3.871,-0.390,-0.077,0.186,-0.080,0.586
H21,-0.004,-2.518,0.993,0.332,1.362,-0.722
H22,0.646,1.124,-0.043,-0.606,-0.529,-0.183
H23,-1.049,2.556,-1.079,0.396,1.833,-0.295
H24,-3.849,-0.622,-1.068,-0.893,-0.390,-0.213
H25,-2.174,-2.114,-0.037,0.122,0.467,-0.175

O=C[C@H](/C=C/Br)c1cccs1

Energy above the relaxed shape: 1.145 eV

atom,x (Å),y (Å),z (Å),Fx (eV/Å),Fy (eV/Å),Fz (eV/Å)
O1,0.941,-1.108,-2.773,1.174,-0.078,-0.781
C2,0.010,-1.047,-2.045,-2.757,-1.138,1.146
C3,-0.399,0.169,-1.232,-0.161,0.357,1.280
C4,0.616,1.306,-1.452,-3.735,-3.703,-2.096
C5,1.088,1.965,-0.504,2.568,3.737,3.453
Br6,2.226,3.468,-0.792,0.050,-0.033,-0.130
C7,-0.555,-0.239,0.283,2.416,-0.485,-4.042
C8,0.317,-1.024,0.952,-0.858,-0.691,2.639
C9,-0.160,-1.295,2.342,0.778,1.755,-4.507
C10,-1.289,-0.625,2.522,-3.543,0.459,3.508
S11,-1.872,0.159,1.131,-2.395,1.095,1.579
H12,-0.748,-1.936,-1.906,1.186,1.083,-0.244
H13,-1.441,0.454,-1.568,1.099,-0.113,0.048
H14,0.759,1.570,-2.441,0.579,0.337,-1.831
H15,0.918,1.907,0.537,-0.259,-0.591,0.703
H16,1.206,-1.436,0.577,0.979,-0.302,-0.582
H17,0.407,-1.776,3.025,1.399,-1.566,2.114
H18,-1.937,-0.572,3.506,1.477,-0.122,-2.255

COCCC[C@H](Cl)c1ccccc1

Energy above the relaxed shape: 0.289 eV

atom,x (Å),y (Å),z (Å),Fx (eV/Å),Fy (eV/Å),Fz (eV/Å)
C1,0.734,1.888,-3.021,0.001,-0.003,0.003
O2,0.268,1.276,-1.840,0.001,0.007,0.009
C3,-0.899,1.912,-1.356,-0.005,0.008,0.001
C4,-1.368,1.239,-0.084,0.016,0.014,-0.016
C5,-1.864,-0.195,-0.269,-0.007,-0.003,0.018
C6,-0.746,-1.216,-0.455,0.019,-0.003,-0.003
Cl7,-1.507,-2.826,-0.762,0.000,0.003,0.004
C8,0.184,-1.295,0.724,-0.040,-0.021,-0.009
C9,-0.245,-1.791,1.955,0.312,0.103,0.034
C10,0.615,-1.804,3.045,1.503,0.331,0.657
C11,1.967,-1.319,2.985,-4.314,0.102,-5.525
C12,2.346,-0.821,1.694,0.277,-0.386,1.664
C13,1.483,-0.810,0.602,-0.007,-0.092,0.308
H14,1.631,1.360,-3.332,0.003,-0.003,-0.002
H15,0.977,2.941,-2.849,0.002,0.000,0.006
H16,-0.014,1.827,-3.817,-0.007,0.000,-0.009
H17,-1.684,1.870,-2.122,-0.005,-0.005,-0.001
H18,-0.683,2.970,-1.162,0.002,-0.009,0.001
H19,-2.190,1.839,0.311,0.004,-0.008,-0.004
H20,-0.567,1.272,0.656,-0.004,0.001,0.008
H21,-2.531,-0.249,-1.131,-0.005,-0.001,-0.005
H22,-2.446,-0.494,0.605,0.004,0.004,-0.003
H23,-0.177,-0.994,-1.351,-0.009,0.004,-0.003
H24,-1.247,-2.188,2.050,0.019,-0.007,0.041
H25,0.275,-2.197,3.993,-0.164,-0.061,0.010
H26,2.584,-1.333,3.766,2.328,-0.049,2.950
H27,3.354,-0.445,1.587,0.043,0.062,-0.158
H28,1.810,-0.410,-0.348,0.034,0.011,0.023